## Bonds broken and formed, computed (gas phase, 298.15 K, bond dissociation enthalpies in kJ/mol, from a machine-learned potential, ±2 kJ/mol)

OCC(O)Cl + CCl → CC(O)Cl + OCCl; broken C-C in OCC(O)Cl 365.6, C-Cl in CCl 349.7; formed C-C in CC(O)Cl 372.3, C-Cl in OCCl 348.1; ΔH 715.3 - 720.4 = -5.1 kJ/mol

C#CC(O)C(=O)OCC + BrBr → CBr + C#CC(O)C(=O)OCBr; broken C-C in C#CC(O)C(=O)OCC 382.4, Br-Br in BrBr 192.5; formed C-Br in CBr 293.5, C-Br in C#CC(O)C(=O)OCBr 283.9; ΔH 574.9 - 577.4 = -2.5 kJ/mol